## Electron affinities of radicals (computed, gas phase, 298.15 K, ±0.02 eV)

radical	anion	electron affinity (eV)
[CH2]C(=O)NC(N)C(=O)NC[N+](=O)[O-]	[CH2-]C(=O)NC(N)C(=O)NC[N+](=O)[O-]	2.412
CC(=O)[N]C(N)C(=O)NC[N+](=O)[O-]	CC(=O)[N-]C(N)C(=O)NC[N+](=O)[O-]	3.682
CC(=O)N[C](N)C(=O)NC[N+](=O)[O-]	CC(=O)N[C-](N)C(=O)NC[N+](=O)[O-]	1.751
CC(=O)NC([NH])C(=O)NC[N+](=O)[O-]	CC(=O)NC([NH-])C(=O)NC[N+](=O)[O-]	2.384
CC(=O)NC(N)C(=O)[N]C[N+](=O)[O-]	CC(=O)NC(N)C(=O)[N-]C[N+](=O)[O-]	3.859
[CH2]C(=O)NC(N)C(=O)NC[SiH3]	[CH2-]C(=O)NC(N)C(=O)NC[SiH3]	2.152
CC(=O)[N]C(N)C(=O)NC[SiH3]	CC(=O)[N-]C(N)C(=O)NC[SiH3]	3.419
CC(=O)N[C](N)C(=O)NC[SiH3]	CC(=O)N[C-](N)C(=O)NC[SiH3]	1.295
CC(=O)NC([NH])C(=O)NC[SiH3]	CC(=O)NC([NH-])C(=O)NC[SiH3]	1.958
CC(=O)NC(N)C(=O)[N]C[SiH3]	CC(=O)NC(N)C(=O)[N-]C[SiH3]	3.330